Calculated positions (Å), a relaxed molecule. Atoms in the order of the SMILES, hydrogens last

## CCC(O)(O)OC

Angles: C1–C2–C3 113°, C2–C3–O4 112°, C2–C3–O5 107°, C2–C3–O6 114°, O4–C3–O5 109°, O4–C3–O6 104°, O5–C3–O6 112°, C3–O6–C7 115°

atom x y z
C1 -1.412 0.593 1.140
C2 -0.924 0.640 -0.297
C3 -0.084 -0.568 -0.672
O4 -0.831 -1.746 -0.625
O5 0.362 -0.366 -1.972
O6 0.987 -0.804 0.212
C7 1.927 0.252 0.312
H8 -2.043 1.454 1.356
H9 -0.581 0.596 1.844
H10 -1.999 -0.307 1.316
H11 -0.341 1.541 -0.489
H12 -1.763 0.652 -0.990
H13 -0.491 -2.254 0.116
H14 0.657 -1.223 -2.295
H15 2.771 -0.141 0.869
H16 2.257 0.572 -0.676
H17 1.511 1.106 0.850